# Calculated bonds broken and formed (isolated molecules, 298.15 K, bond dissociation enthalpies in kcal/mol, from a machine-learned potential, ±0.4 kcal/mol)

O=C(O)C=CCCl + bromine, BrBr → ClCBr + O=C(O)C=CBr; broken C-C in O=C(O)C=CCCl 100.3, Br-Br in bromine, BrBr 46.0; formed C-Br in ClCBr 64.6, C-Br in O=C(O)C=CBr 80.6; ΔH 146.3 - 145.2 = 1.1 kcal/mol

O=C(O)C=CS + hydrogen bromide, Br → O=C(O)C=CBr + hydrogen sulfide, S; broken C-S in O=C(O)C=CS 90.9, Br-H in hydrogen bromide, Br 87.2; formed C-Br in O=C(O)C=CBr 80.6, S-H in hydrogen sulfide, S 90.9; ΔH 178.1 - 171.5 = 6.6 kcal/mol

O=C(O)C=C[SiH3] + methane, C → C[SiH3] + acrylic acid, C=CC(=O)O; broken Si-C in O=C(O)C=C[SiH3] 98.4, C-H in methane, C 104.7; formed Si-C in C[SiH3] 88.8, C-H in acrylic acid, C=CC(=O)O 112.2; ΔH 203.1 - 201.0 = 2.1 kcal/mol